Bond dissociation enthalpy by substituent, computed (gas phase, 298.15 K, machine-learned potential, ±0.5 kcal/mol)

| substituent | molecule | product | bond dissociation enthalpy (kcal/mol) |
| --- | --- | --- | --- |
| ethyl | CCc1cccc(C(C)(C)C)n1 | CCc1c[c]cc(C(C)(C)C)n1 + [H] | 111.4 |
| amino | CC(C)(C)c1cccc(N)n1 | CC(C)(C)c1c[c]cc(N)n1 + [H] | 111.7 |
| acetyl | CC(=O)c1cccc(C(C)(C)C)n1 | CC(=O)c1c[c]cc(C(C)(C)C)n1 + [H] | 111.8 |
| methoxy | COc1cccc(C(C)(C)C)n1 | COc1c[c]cc(C(C)(C)C)n1 + [H] | 112.0 |
| methylsulfonyl | CC(C)(C)c1cccc(S(C)(=O)=O)n1 | CC(C)(C)c1c[c]cc(S(C)(=O)=O)n1 + [H] | 112.2 |
| chloro | CC(C)(C)c1cccc(Cl)n1 | CC(C)(C)c1c[c]cc(Cl)n1 + [H] | 112.2 |
| hydroxy | CC(C)(C)c1cccc(O)n1 | CC(C)(C)c1c[c]cc(O)n1 + [H] | 112.2 |
| nitro | CC(C)(C)c1cccc([N+](=O)[O-])n1 | CC(C)(C)c1c[c]cc([N+](=O)[O-])n1 + [H] | 112.8 |